Computed bonds broken and formed (gas phase, 298.15 K, bond dissociation enthalpies in kJ/mol, machine-learned potential, ±3 kJ/mol):

CC(=O)OCC(=O)c1cccc(OC(C)=O)c1 + N (ammonia) -> CC(N)=O (acetamide) + CC(=O)Oc1cccc(C(=O)CO)c1
Broken: C-O in CC(=O)OCC(=O)c1cccc(OC(C)=O)c1 422, N-H in N (ammonia) 449
Formed: C-N in CC(N)=O (acetamide) 410, O-H in CC(=O)Oc1cccc(C(=O)CO)c1 457
ΔH = 871 - 867 = 4 kJ/mol